# Reaction enthalpies from bond strengths, calculated (isolated molecules, 298.15 K, bond dissociation enthalpies in kJ/mol, from a machine-learned potential, ±2 kJ/mol)

COC(=O)OCBr + water (O) → COC(=O)OCO + hydrogen bromide (Br); broken C-Br in COC(=O)OCBr 285.7, O-H in water (O) 496.4; formed C-O in COC(=O)OCO 424.1, Br-H in hydrogen bromide (Br) 364.7; ΔH 782.1 - 788.8 = -6.7 kJ/mol

COC(=O)OCC(C)=O + hydrogen chloride (Cl) → COC(=O)OCC(=O)CCl + hydrogen ([H][H]); broken C-H in COC(=O)OCC(C)=O 403.3, Cl-H in hydrogen chloride (Cl) 431.1; formed C-Cl in COC(=O)OCC(=O)CCl 317.5, H-H in hydrogen ([H][H]) 435.4; ΔH 834.4 - 752.9 = 81.5 kJ/mol

COC(=O)OCCCO + hydrogen peroxide (OO) → O=C(OCO)OCCCO + water (O); broken C-H in COC(=O)OCCCO 418.8, O-O in hydrogen peroxide (OO) 209.5; formed C-O in O=C(OCO)OCCCO 415.0, H-O in water (O) 496.4; ΔH 628.3 - 911.4 = -283.1 kJ/mol